## Acidities of O=CC=CCC(=O)O (computed, isolated molecules, 298.15 K, ±1.9 kJ/mol)

ion formed,atom,deprotonation enthalpy (kJ/mol)
O=CC=CCC(=O)[O-],O,1395
O=CC=C[CH-]C(=O)O,C,1396